A distorted molecule, calculated positions (Å), relaxed positions (Å), forces (eV/Å, ±0.009) and work on the way back, half of force times distance (eV). Atoms in the order of the SMILES, hydrogens last

C=CN[C@@H](C=C)C(F)F

| atom | x (Å) | y (Å) | z (Å) | x0 (Å) | y0 (Å) | z0 (Å) | Fx (eV/Å) | Fy (eV/Å) | Fz (eV/Å) | work (eV) |
| --- | --- | --- | --- | --- | --- | --- | --- | --- | --- | --- |
| C1 | 0.983 | -2.099 | 0.239 | 1.004 | -2.164 | 0.138 | 1.939 | -3.882 | -0.931 | 0.194 |
| C2 | 1.583 | -0.935 | -0.019 | 1.639 | -0.996 | 0.000 | 1.929 | -0.825 | 1.374 | 0.092 |
| N3 | 1.004 | 0.303 | -0.041 | 1.059 | 0.261 | -0.163 | 2.788 | 2.901 | -1.681 | 0.118 |
| C4 | -0.337 | 0.384 | -0.431 | -0.332 | 0.339 | -0.552 | -1.933 | 0.944 | -5.279 | 0.293 |
| C5 | -1.405 | 0.099 | 0.474 | -1.292 | 0.146 | 0.594 | 3.461 | -0.190 | 7.104 | 0.617 |
| C6 | -0.913 | 0.051 | 1.819 | -0.930 | 0.085 | 1.871 | -0.513 | 0.023 | -1.641 | -0.038 |
| C7 | -0.656 | 1.784 | -1.062 | -0.574 | 1.712 | -1.151 | 0.775 | -9.131 | -8.610 | 0.744 |
| F8 | -1.861 | 1.860 | -1.671 | -1.835 | 1.779 | -1.639 | 0.325 | -0.343 | 0.702 | 0.029 |
| F9 | 0.288 | 1.793 | -2.236 | 0.273 | 1.924 | -2.197 | -1.400 | 1.008 | 2.463 | 0.125 |
| H10 | -0.075 | -2.271 | 0.118 | -0.071 | -2.249 | 0.130 | -0.097 | 0.191 | 0.372 | 0.004 |
| H11 | 1.654 | -3.181 | 0.254 | 1.584 | -3.060 | 0.289 | -1.881 | 3.525 | 0.039 | 0.280 |
| H12 | 2.692 | -0.810 | 0.015 | 2.719 | -0.957 | 0.042 | -0.979 | -0.593 | -0.116 | 0.029 |
| H13 | 1.666 | 0.896 | -0.712 | 1.645 | 0.874 | -0.706 | -2.342 | -1.261 | 1.908 | 0.044 |
| H14 | -0.471 | -0.276 | -1.322 | -0.564 | -0.392 | -1.340 | -0.050 | 0.160 | 0.191 | -0.009 |
| H15 | -2.421 | -0.033 | 0.243 | -2.334 | 0.073 | 0.312 | -0.904 | -0.105 | -0.498 | -0.062 |
| H16 | 0.266 | 0.199 | 2.132 | 0.111 | 0.144 | 2.158 | -3.538 | -0.465 | -1.069 | 0.273 |
| H17 | -1.686 | -0.161 | 2.576 | -1.669 | -0.043 | 2.648 | 0.833 | 0.174 | -0.042 | 0.016 |
| H18 | -0.568 | 2.477 | -0.471 | -0.433 | 2.520 | -0.434 | 1.588 | 7.870 | 5.712 | 0.382 |

Sum of the work: 3.131 eV. Energy above the relaxed shape: 3.162 eV